Bond lengths and angles (computed, gas phase, atoms numbered as in the SMILES, hydrogens last)

CC(C)C/C=C\c1cccc(F)c1

bond: length (Å)
C1-C2: 1.523
C2-C3: 1.523
C2-C4: 1.531
C4-C5: 1.497
C5=C6: 1.340
C6-C7: 1.472
C7:C8: 1.398
C8:C9: 1.390
C9:C10: 1.390
C10:C11: 1.383
C11-F12: 1.345
C11:C13: 1.381
C13:C7: 1.399
C1-H14: 1.090
C1-H15: 1.090
C1-H16: 1.092
C2-H17: 1.095
C3-H18: 1.090
C3-H19: 1.090
C3-H20: 1.092
C4-H21: 1.095
C4-H22: 1.092
C5-H23: 1.086
C6-H24: 1.084
C8-H25: 1.080
C9-H26: 1.081
C10-H27: 1.079
C13-H28: 1.081

angle: value (degrees)
C1-C2-C3: 110.7
C1-C2-C4: 111.0
C3-C2-C4: 110.1
C2-C4-C5: 112.4
C4-C5-C6: 128.1
C5-C6-C7: 127.1
C6-C7-C8: 122.6
C6-C7-C13: 118.7
C8-C7-C13: 118.7
C7-C8-C9: 120.7
C8-C9-C10: 120.8
C9-C10-C11: 117.8
C10-C11-F12: 118.7
C10-C11-C13: 122.7

COC[C@H]1C=CCC[C@H]1[N+](=O)[O-]

bond: length (Å)
C1-O2: 1.410
O2-C3: 1.407
C3-C4: 1.524
C4-C5: 1.504
C5=C6: 1.334
C6-C7: 1.500
C7-C8: 1.524
C8-C9: 1.516
C9-N10: 1.503
N10=O11: 1.219
N10-O12: 1.222
C9-C4: 1.534
C1-H13: 1.093
C1-H14: 1.094
C1-H15: 1.086
C3-H16: 1.097
C3-H17: 1.097
C4-H18: 1.093
C5-H19: 1.083
C6-H20: 1.083
C7-H21: 1.091
C7-H22: 1.094
C8-H23: 1.089
C8-H24: 1.089
C9-H25: 1.088

angle: value (degrees)
C1-O2-C3: 112.1
O2-C3-C4: 108.0
C3-C4-C5: 110.8
C3-C4-C9: 113.8
C5-C4-C9: 109.0
C4-C5-C6: 124.5
C5-C6-C7: 123.3
C6-C7-C8: 111.5
C7-C8-C9: 108.8
C8-C9-N10: 110.9
C8-C9-C4: 112.3
N10-C9-C4: 110.0
C9-N10-O11: 116.9
C9-N10-O12: 117.8

COC[C@H]1C=CCC[C@@H]1[N+](=O)[O-]

bond: length (Å)
C1-O2: 1.410
O2-C3: 1.408
C3-C4: 1.519
C4-C5: 1.505
C5=C6: 1.333
C6-C7: 1.500
C7-C8: 1.525
C8-C9: 1.521
C9-N10: 1.503
N10=O11: 1.221
N10-O12: 1.223
C9-C4: 1.520
C1-H13: 1.086
C1-H14: 1.094
C1-H15: 1.094
C3-H16: 1.097
C3-H17: 1.098
C4-H18: 1.094
C5-H19: 1.083
C6-H20: 1.083
C7-H21: 1.094
C7-H22: 1.091
C8-H23: 1.091
C8-H24: 1.090
C9-H25: 1.087

angle: value (degrees)
C1-O2-C3: 111.6
O2-C3-C4: 108.9
C3-C4-C5: 111.5
C3-C4-C9: 111.7
C5-C4-C9: 109.2
C4-C5-C6: 124.0
C5-C6-C7: 123.3
C6-C7-C8: 111.8
C7-C8-C9: 109.3
C8-C9-N10: 108.4
C8-C9-C4: 111.4
N10-C9-C4: 110.2
C9-N10-O11: 117.3
C9-N10-O12: 117.8

CN1CC[C@H]2CCCSCC[C@@H]2CC1

bond: length (Å)
C1-N2: 1.452
N2-C3: 1.454
C3-C4: 1.523
C4-C5: 1.531
C5-C6: 1.545
C6-C7: 1.526
C7-C8: 1.523
C8-S9: 1.812
S9-C10: 1.823
C10-C11: 1.530
C11-C12: 1.533
C12-C13: 1.532
C13-C14: 1.527
C14-N2: 1.458
C12-C5: 1.541
C1-H15: 1.089
C1-H16: 1.102
C1-H17: 1.089
C3-H18: 1.106
C3-H19: 1.092
C4-H20: 1.094
C4-H21: 1.093
C5-H22: 1.093
C6-H23: 1.092
C6-H24: 1.093
C7-H25: 1.093
C7-H26: 1.093
C8-H27: 1.090
C8-H28: 1.092
C10-H29: 1.090
C10-H30: 1.090
C11-H31: 1.094
C11-H32: 1.094
C12-H33: 1.096
C13-H34: 1.091
C13-H35: 1.093
C14-H36: 1.090
C14-H37: 1.104

angle: value (degrees)
C1-N2-C3: 109.0
C1-N2-C14: 109.9
C3-N2-C14: 112.7
N2-C3-C4: 115.6
C3-C4-C5: 115.9
C4-C5-C6: 109.0
C4-C5-C12: 115.6
C6-C5-C12: 111.1
C5-C6-C7: 113.7
C6-C7-C8: 112.9
C7-C8-S9: 117.5
C8-S9-C10: 103.8
S9-C10-C11: 116.8
C10-C11-C12: 118.5